Computed forces (±0.00018 hartree/bohr), one bond to hydrogen stretched or pressed. Atoms in the order of the SMILES, hydrogens last

molecule	bond	relaxed length (bohr)	length (bohr)	force on H, away from its neighbour (hartree/bohr)	energy above the relaxed shape (hartree)
F/C(=C\Cl)C1CC1	C7–H12	2.039	2.650	-0.0925	0.0382